Calculated conformers (gas phase, atoms numbered as in the SMILES, hydrogens last, machine-learned potential, ±0.4 kJ/mol):

**CC(=O)[C@H]1CCNCN1CO[C@@H]1C[C@H]1CO**

| conformer | shape | ΔE (kJ/mol) |
| --- | --- | --- |
| 1 | C1-C2-C4-C5 -74°; C8-N9-C10-O11 -61°; N9-C10-O11-C12 -138°; C10-O11-C12-C13 160°; C13-C14-C15-O16 150°; C2 on C4 equatorial; C10 on N9 equatorial; hydrogen bond O16-H···O3 2.09 Å | 0.0 |
| 2 | C1-C2-C4-C5 -61°; C8-N9-C10-O11 66°; N9-C10-O11-C12 166°; C10-O11-C12-C13 -80°; C13-C14-C15-O16 147°; C2 on C4 axial; C10 on N9 equatorial | 14.6 |
| 3 | C1-C2-C4-C5 59°; C8-N9-C10-O11 -152°; N9-C10-O11-C12 68°; C10-O11-C12-C13 -95°; C13-C14-C15-O16 38°; C2 on C4 axial; C10 on N9 equatorial | 19.7 |
| 4 | C1-C2-C4-C5 -59°; C8-N9-C10-O11 162°; N9-C10-O11-C12 147°; C10-O11-C12-C13 146°; C13-C14-C15-O16 36°; C2 on C4 equatorial; C10 on N9 equatorial | 23.9 |
| 5 | C1-C2-C4-C5 -32°; C8-N9-C10-O11 61°; N9-C10-O11-C12 52°; C10-O11-C12-C13 128°; C13-C14-C15-O16 139°; hydrogen bond O16-H···N9 2.21 Å | 24.8 |

**NC(=O)c1ccc(CO)cc1**

| conformer | shape | ΔE (kJ/mol) |
| --- | --- | --- |
| 1 | H12-N1-C2-O3 9°; N1-C2-C4-C5 161°; C6-C7-C8-O9 144°; C7-C8-O9-H18 -60° | 0.0 |
| 2 | H12-N1-C2-O3 10°; N1-C2-C4-C5 163°; C6-C7-C8-O9 -178°; C7-C8-O9-H18 179° | 2.4 |

**C=CCNC(=O)CC1CC1**

| conformer | shape | ΔE (kJ/mol) |
| --- | --- | --- |
| 1 | C1-C2-C3-N4 -121°; C2-C3-N4-C5 -89°; C3-N4-C5-O6 -6°; N4-C5-C7-C8 15°; C5-C7-C8-C9 -155° | 0.0 |
| 2 | C1-C2-C3-N4 6°; C2-C3-N4-C5 -109°; C3-N4-C5-O6 -2°; N4-C5-C7-C8 -24°; C5-C7-C8-C9 155° | 0.7 |
| 3 | C1-C2-C3-N4 -121°; C2-C3-N4-C5 -93°; C3-N4-C5-O6 -8°; N4-C5-C7-C8 -111°; C5-C7-C8-C9 155° | 3.4 |
| 4 | C1-C2-C3-N4 -119°; C2-C3-N4-C5 -118°; C3-N4-C5-O6 -1°; N4-C5-C7-C8 -126°; C5-C7-C8-C9 158° | 3.6 |
| 5 | C1-C2-C3-N4 -121°; C2-C3-N4-C5 -83°; C3-N4-C5-O6 -7°; N4-C5-C7-C8 137°; C5-C7-C8-C9 -88° | 4.2 |

**COC(=O)c1ccc2c(C)c[nH]c2c1**

| conformer | shape | ΔE (kJ/mol) |
| --- | --- | --- |
| 1 | C1-O2-C3-O4 1°; O2-C3-C5-C6 -1° | 0.0 |
| 2 | C1-O2-C3-O4 0°; O2-C3-C5-C6 -179° | 0.7 |

**NCNC(=O)NCC1CC1**

| conformer | shape | ΔE (kJ/mol) |
| --- | --- | --- |
| 1 | H11-N1-C2-N3 -61°; N1-C2-N3-C4 65°; C2-N3-C4-O5 10°; N3-C4-N6-C7 -169°; C4-N6-C7-C8 76° | 0.0 |
| 2 | H11-N1-C2-N3 65°; N1-C2-N3-C4 76°; C2-N3-C4-O5 155°; N3-C4-N6-C7 -174°; C4-N6-C7-C8 178°; hydrogen bond N6-H···N1 2.14 Å | 5.5 |
| 3 | H11-N1-C2-N3 54°; N1-C2-N3-C4 76°; C2-N3-C4-O5 -11°; N3-C4-N6-C7 170°; C4-N6-C7-C8 -170° | 6.6 |
| 4 | H11-N1-C2-N3 166°; N1-C2-N3-C4 173°; C2-N3-C4-O5 -10°; N3-C4-N6-C7 168°; C4-N6-C7-C8 -76° | 10.2 |
| 5 | H11-N1-C2-N3 -76°; N1-C2-N3-C4 176°; C2-N3-C4-O5 -12°; N3-C4-N6-C7 170°; C4-N6-C7-C8 175° | 11.5 |

**C=CO[C@H](O)/C=C/c1ccccc1**

| conformer | shape | ΔE (kJ/mol) |
| --- | --- | --- |
| 1 | C1-C2-O3-C4 8°; C2-O3-C4-O5 -71°; O3-C4-O5-H18 -64°; O3-C4-C6-C7 142°; C6-C7-C8-C9 -167° | 0.0 |
| 2 | C1-C2-O3-C4 9°; C2-O3-C4-O5 -72°; O3-C4-O5-H18 -69°; O3-C4-C6-C7 -2°; C6-C7-C8-C9 -8° | 0.1 |
| 3 | C1-C2-O3-C4 180°; C2-O3-C4-O5 -65°; O3-C4-O5-H18 -65°; O3-C4-C6-C7 141°; C6-C7-C8-C9 -167° | 1.4 |
| 4 | C1-C2-O3-C4 176°; C2-O3-C4-O5 -66°; O3-C4-O5-H18 -69°; O3-C4-C6-C7 -1°; C6-C7-C8-C9 -12° | 1.5 |
| 5 | C1-C2-O3-C4 9°; C2-O3-C4-O5 -72°; O3-C4-O5-H18 -67°; O3-C4-C6-C7 -130°; C6-C7-C8-C9 170° | 3.3 |